**Computed bond strengths (gas phase, 298.15 K, ±2 kJ/mol)**

**CC(=O)C(O)C=Cc1ccccc1**

| bond | radicals formed | bond dissociation enthalpy (kJ/mol) |
| --- | --- | --- |
| C-C | [CH]=CC(O)C(C)=O + [c]1ccccc1 | 490.1 |
| C-H | CC(=O)C(O)C=Cc1cc[c]cc1 + [H] | 473.1 |
| C-H | CC(=O)C(O)C=Cc1c[c]ccc1 + [H] | 471.4 |
| C-H | CC(=O)C(O)C=Cc1[c]cccc1 + [H] | 469.3 |
| C-H | CC(=O)C(O)[C]=Cc1ccccc1 + [H] | 460.0 |
| O-H | CC(=O)C([O])C=Cc1ccccc1 + [H] | 447.3 |
| C-H | CC(=O)C(O)C=[C]c1ccccc1 + [H] | 434.1 |
| C-H | [CH2]C(=O)C(O)C=Cc1ccccc1 + [H] | 402.1 |
| C-C | [CH3] + O=[C]C(O)C=Cc1ccccc1 | 371.2 |
| C-C | CC(=O)[CH]O + [CH]=Cc1ccccc1 | 346.5 |
| C-O | CC(=O)[CH]C=Cc1ccccc1 + [OH] | 307.4 |
| C-H | CC(=O)[C](O)C=Cc1ccccc1 + [H] | 280.3 |
| C-C | C[C]=O + O[CH]C=Cc1ccccc1 | 263.0 |

**C[Si](C)(C)C1C(=O)NC(=O)C1Cl**

| bond | radicals formed | bond dissociation enthalpy (kJ/mol) |
| --- | --- | --- |
| N-H | C[Si](C)(C)C1C(=O)[N]C(=O)C1Cl + [H] | 512.2 |
| C-H | [CH2][Si](C)(C)C1C(=O)NC(=O)C1Cl + [H] | 425.0 |
| C-Si | [CH3] + C[Si](C)C1C(=O)NC(=O)C1Cl | 390.3 |
| C-H | C[Si](C)(C)[C]1C(=O)NC(=O)C1Cl + [H] | 387.7 |
| C-Si | C[Si](C)C + O=C1[CH]C(Cl)C(=O)N1 | 375.4 |
| C-H | C[Si](C)(C)C1[C](Cl)C(=O)NC1=O + [H] | 365.5 |
| C-Cl | C[Si](C)(C)C1[CH]C(=O)NC1=O + [Cl] | 301.6 |

**N#CCCSCC1CO1**

| bond | radicals formed | bond dissociation enthalpy (kJ/mol) |
| --- | --- | --- |
| C-C | [C]#N + [CH2]CSCC1CO1 | 499.2 |
| C-H | N#CCCSCC1[CH]O1 + [H] | 436.7 |
| C-H | N#CCCSC[C]1CO1 + [H] | 436.2 |
| C-H | N#CC[CH]SCC1CO1 + [H] | 396.3 |
| C-H | N#CCCS[CH]C1CO1 + [H] | 389.1 |
| C-H | N#C[CH]CSCC1CO1 + [H] | 382.4 |
| C-C | [CH2]SCCC#N + [CH]1CO1 | 375.0 |
| C-C | [CH2]C#N + [CH2]SCC1CO1 | 318.6 |
| C-S | [CH2]CC#N + [S]CC1CO1 | 315.5 |
| C-S | N#CCC[S] + [CH2]C1CO1 | 304.9 |

**O=C(OCC1CC1)c1cccc(Br)c1**

| bond | radicals formed | bond dissociation enthalpy (kJ/mol) |
| --- | --- | --- |
| C-H | O=C(OCC1CC1)c1[c]c(Br)ccc1 + [H] | 481.1 |
| C-H | O=C(OCC1CC1)c1[c]ccc(Br)c1 + [H] | 478.8 |
| C-H | O=C(OCC1CC1)c1cc[c]c(Br)c1 + [H] | 477.5 |
| C-H | O=C(OCC1CC1)c1c[c]cc(Br)c1 + [H] | 473.1 |
| C-H | O=C(OCC1[CH]C1)c1cccc(Br)c1 + [H] | 455.8 |
| C-H | O=C(OC[C]1CC1)c1cccc(Br)c1 + [H] | 449.4 |
| C-C | O=[C]OCC1CC1 + Brc1c[c]ccc1 | 447.4 |
| C-O | O=[C]c1cccc(Br)c1 + [O]CC1CC1 | 421.4 |
| C-C | [CH2]OC(=O)c1cccc(Br)c1 + [CH]1CC1 | 414.0 |
| C-H | O=C(O[CH]C1CC1)c1cccc(Br)c1 + [H] | 401.3 |
| C-O | [O]C(=O)c1cccc(Br)c1 + [CH2]C1CC1 | 367.7 |
| C-Br | O=C(OCC1CC1)c1c[c]ccc1 + [Br] | 342.7 |

**CS(=O)(=O)c1cccc(CC2CO2)c1**

| bond | radicals formed | bond dissociation enthalpy (kJ/mol) |
| --- | --- | --- |
| C-H | CS(=O)(=O)c1[c]ccc(CC2CO2)c1 + [H] | 479.3 |
| C-H | CS(=O)(=O)c1[c]c(CC2CO2)ccc1 + [H] | 477.9 |
| C-H | CS(=O)(=O)c1c[c]cc(CC2CO2)c1 + [H] | 473.1 |
| C-H | CS(=O)(=O)c1cc[c]c(CC2CO2)c1 + [H] | 472.0 |
| C-H | [CH2]S(=O)(=O)c1cccc(CC2CO2)c1 + [H] | 436.2 |
| C-H | CS(=O)(=O)c1cccc(CC2[CH]O2)c1 + [H] | 434.6 |
| C-H | CS(=O)(=O)c1cccc(C[C]2CO2)c1 + [H] | 431.8 |
| C-C | CS(=O)(=O)c1c[c]ccc1 + [CH2]C1CO1 | 425.3 |
| C-H | CS(=O)(=O)c1cccc([CH]C2CO2)c1 + [H] | 367.5 |
| C-C | [CH2]c1cccc(S(C)(=O)=O)c1 + [CH]1CO1 | 354.3 |
| C-S | C[S](=O)=O + [c]1cccc(CC2CO2)c1 | 348.4 |
| C-S | [CH3] + O=[S](=O)c1cccc(CC2CO2)c1 | 299.8 |

**C#CC1CC(F)OC1=O**

| bond | radicals formed | bond dissociation enthalpy (kJ/mol) |
| --- | --- | --- |
| C-H | [C]#CC1CC(F)OC1=O + [H] | 561.0 |
| C-F | C#CC1C[CH]OC1=O + [F] | 492.5 |
| C-C | [C]#C + O=C1[CH]CC(F)O1 | 489.3 |
| C-H | C#CC1[CH]C(F)OC1=O + [H] | 429.6 |
| C-H | C#CC1C[C](F)OC1=O + [H] | 428.0 |
| C-H | C#C[C]1CC(F)OC1=O + [H] | 351.4 |

**COC(CC(C)C)OC**

| bond | radicals formed | bond dissociation enthalpy (kJ/mol) |
| --- | --- | --- |
| C-H | [CH2]C(C)CC(OC)OC + [H] | 425.8 |
| C-H | COC([CH]C(C)C)OC + [H] | 418.2 |
| C-H | COC(C[C](C)C)OC + [H] | 406.3 |
| C-H | [CH2]OC(CC(C)C)OC + [H] | 405.5 |
| C-H | CO[C](CC(C)C)OC + [H] | 401.7 |
| C-C | [CH2]C(OC)OC + C[CH]C | 371.2 |
| C-C | CO[CH]OC + [CH2]C(C)C | 371.0 |
| C-O | C[O] + CO[CH]CC(C)C | 370.5 |
| C-C | C[CH]CC(OC)OC + [CH3] | 367.7 |
| C-O | [CH3] + COC([O])CC(C)C | 343.7 |

**C#CCc1ccc(C#CC)s1**

| bond | radicals formed | bond dissociation enthalpy (kJ/mol) |
| --- | --- | --- |
| C-C | C#CCc1cc[c]s1 + [C]#CC | 604.0 |
| C-H | [C]#CCc1ccc(C#CC)s1 + [H] | 558.1 |
| C-C | [C]#Cc1ccc(CC#C)s1 + [CH3] | 494.8 |
| C-H | C#CCc1c[c]c(C#CC)s1 + [H] | 486.3 |
| C-H | C#CCc1[c]cc(C#CC)s1 + [H] | 483.2 |
| C-C | [C]#C + [CH2]c1ccc(C#CC)s1 | 446.8 |
| C-C | C#C[CH2] + CC#Cc1cc[c]s1 | 396.2 |
| C-H | C#CCc1ccc(C#C[CH2])s1 + [H] | 365.1 |
| C-H | C#C[CH]c1ccc(C#CC)s1 + [H] | 315.9 |